Computed proton affinities (isolated molecules, 298.15 K, from a machine-learned potential, ±2 kJ/mol)

**C#Cc1ccccc1N**

ion formed,atom,proton affinity (kJ/mol)
C#Cc1ccccc1[NH3+],N,882.7

**C#Cc1ccccc1N(C)C**

ion formed,atom,proton affinity (kJ/mol)
C#Cc1ccccc1[NH+](C)C,N,958.8

**C#Cc1ccccc1OC(C)=O**

ion formed,atom,proton affinity (kJ/mol)
C#Cc1ccccc1OC(C)=[OH+],O,839.6